Conformers, calculated (gas phase, atoms numbered as in the SMILES, hydrogens last, ±0.4 kJ/mol):

C[C@H](CCNc1ccc2c(c1)CCC2)c1nnc(S)o1

conformer: shape | relative energy (kJ/mol)
- 1: C1-C2-C3-C4 -51°; C2-C3-C4-N5 -59°; C3-C4-N5-C6 -59°; C4-N5-C6-C7 158°; C1-C2-C15-N16 7° | 0.0
- 2: C1-C2-C3-C4 -176°; C2-C3-C4-N5 -48°; C3-C4-N5-C6 -56°; C4-N5-C6-C7 -30°; C1-C2-C15-N16 -132° | 2.2
- 3: C1-C2-C3-C4 -176°; C2-C3-C4-N5 -48°; C3-C4-N5-C6 -58°; C4-N5-C6-C7 153°; C1-C2-C15-N16 -133° | 2.2
- 4: C1-C2-C3-C4 -164°; C2-C3-C4-N5 -62°; C3-C4-N5-C6 146°; C4-N5-C6-C7 -154°; C1-C2-C15-N16 37° | 5.5
- 5: C1-C2-C3-C4 173°; C2-C3-C4-N5 170°; C3-C4-N5-C6 -64°; C4-N5-C6-C7 156°; C1-C2-C15-N16 -121° | 8.8

CS(=O)(=O)N1CCC([N+](=O)[O-])CC1

- 1: C1-S2-N5-C6 -71°; C7-C8-N9-O10 -62°; S2 on N5 equatorial; N9 on C8 equatorial | 0.0
- 2: C1-S2-N5-C6 -123°; C7-C8-N9-O10 -57°; S2 on N5 axial; N9 on C8 axial | 0.4
- 3: C1-S2-N5-C6 -70°; C7-C8-N9-O10 -117°; S2 on N5 equatorial; N9 on C8 axial | 0.6
- 4: C1-S2-N5-C6 142°; C7-C8-N9-O10 -60°; S2 on N5 equatorial; N9 on C8 equatorial | 4.3
- 5: C1-S2-N5-C6 142°; C7-C8-N9-O10 135°; S2 on N5 equatorial; N9 on C8 axial | 7.2